## Tautomers (computed, isolated molecules, 298.15 K, from a machine-learned potential, ±3 kJ/mol)

tautomer A: tautomer B; ΔH (A to B) (kJ/mol); ΔG (A to B) (kJ/mol)
COc1cccc(C(=O)CC2CC2)c1: COc1cccc(C(O)=CC2CC2)c1; 39.1; 40.0
CC(=O)NCNc1cccc([N+](=O)[O-])c1: CC(O)=NCNc1cccc([N+](=O)[O-])c1; 54.9; 58.6
CC(=O)NCNc1cccc([N+](=O)[O-])c1: C=C(O)NCNc1cccc([N+](=O)[O-])c1; 108.1; 111.0
CC(=O)Oc1cccc(C=CCCN)c1: C=C(O)Oc1cccc(C=CCCN)c1; 104.5; 106.1
CSCC(=S)OCN: CSC=C(S)OCN; 58.1; 56.4
O=C(O)C(Br)c1ccccc1: OC(O)=C(Br)c1ccccc1; 81.0; 81.7
CC(=O)NC1CCSCC2CCSCC21: CC(O)=NC1CCSCC2CCSCC21; 66.6; 66.5
CC(=O)NC1CCSCC2CCSCC21: C=C(O)NC1CCSCC2CCSCC21; 116.5; 120.4